## Computed conformers (isolated molecules, atoms numbered as in the SMILES, hydrogens last, from a machine-learned potential, ±0.4 kJ/mol)

### CC(=O)c1nnc(/C(C#N)=C\C(=O)CCCO)s1

conformer: shape, energy above the lowest (kJ/mol)
- 1: C1-C2-C4-N5 -3°; N6-C7-C8-C9 -145°; C8-C11-C12-O13 -121°; C11-C12-C14-C15 -166°; C12-C14-C15-C16 85°, 0.0
- 2: C1-C2-C4-N5 2°; N6-C7-C8-C9 174°; C8-C11-C12-O13 -96°; C11-C12-C14-C15 -173°; C12-C14-C15-C16 72°, 3.2
- 3: C1-C2-C4-N5 0°; N6-C7-C8-C9 132°; C8-C11-C12-O13 -52°; C11-C12-C14-C15 -80°; C12-C14-C15-C16 -73°, 4.0
- 4: C1-C2-C4-N5 2°; N6-C7-C8-C9 -170°; C8-C11-C12-O13 -112°; C11-C12-C14-C15 -160°; C12-C14-C15-C16 -179°, 7.8
- 5: C1-C2-C4-N5 -1°; N6-C7-C8-C9 -123°; C8-C11-C12-O13 -168°; C11-C12-C14-C15 158°; C12-C14-C15-C16 -180°, 10.4

### C[C@H]1[C@H]2[C@H](Cc3ncsn3)C[C@@H](O)[C@H](O)[C@]21/C=N/O

- 1: C3-C4-C5-C6 61°; C4-C5-C6-N7 69°; C11-C12-O13-H32 169°; C12-C14-O15-H34 -78°; C14-C16-C17-N18 3°; hydrogen bond O15-H···N18 1.97 Å, 0.0
- 2: C3-C4-C5-C6 58°; C4-C5-C6-N7 -96°; C11-C12-O13-H32 169°; C12-C14-O15-H34 -78°; C14-C16-C17-N18 2°; hydrogen bond O15-H···N18 1.98 Å, 1.8
- 3: C3-C4-C5-C6 -67°; C4-C5-C6-N7 76°; C11-C12-O13-H32 159°; C12-C14-O15-H34 -87°; C14-C16-C17-N18 -8°; hydrogen bond O13-H···O15 2.18 Å; hydrogen bond O15-H···N18 1.87 Å, 5.0
- 4: C3-C4-C5-C6 -67°; C4-C5-C6-N7 -96°; C11-C12-O13-H32 158°; C12-C14-O15-H34 -86°; C14-C16-C17-N18 -9°; hydrogen bond O13-H···O15 2.17 Å; hydrogen bond O15-H···N18 1.87 Å, 6.0
- 5: C3-C4-C5-C6 61°; C4-C5-C6-N7 -97°; C11-C12-O13-H32 -71°; C12-C14-O15-H34 50°; C14-C16-C17-N18 -137°, 15.8

### CO[C@H]1C[C@@H]1O

- 1: C1-O2-C3-C4 -154°; C4-C5-O6-H14 70°, 0.0
- 2: C1-O2-C3-C4 80°; C4-C5-O6-H14 -148°, 0.4
- 3: C1-O2-C3-C4 81°; C4-C5-O6-H14 74°, 1.0
- 4: C1-O2-C3-C4 -153°; C4-C5-O6-H14 -147°, 1.4

### CC(=O)[C@H]1CCN(C)[C@H](C#C[C@@H]2C[C@H]2[N+](=O)[O-])C1

- 1: C1-C2-C4-C5 55°; C13-C14-N15-O16 33°; C2 on C4 equatorial; C8 on N7 equatorial; C10 on C9 axial, 0.0
- 2: C1-C2-C4-C5 155°; C13-C14-N15-O16 33°; C2 on C4 equatorial; C8 on N7 equatorial; C10 on C9 axial, 1.4
- 3: C1-C2-C4-C5 -39°; C13-C14-N15-O16 -147°; C2 on C4 equatorial; C8 on N7 equatorial; C10 on C9 axial, 3.0
- 4: C1-C2-C4-C5 -81°; C13-C14-N15-O16 -148°; C2 on C4 equatorial; C8 on N7 equatorial; C10 on C9 axial, 3.7
- 5: C1-C2-C4-C5 176°; C13-C14-N15-O16 31°; C2 on C4 equatorial; C8 on N7 axial; C10 on C9 axial, 16.0